**Tautomeric equilibria (computed, isolated molecules, 298.15 K, from a machine-learned potential, ±0.9 kcal/mol)**

tautomer A	tautomer B	ΔH (A to B) (kcal/mol)	ΔG (A to B) (kcal/mol)	B at equilibrium (%)
CC(C)(C)CCc1ccnnc1C(=N)O	CC(C)(C)CCc1ccnnc1C(N)=O	-12.5	-13.0	>99
CC(C)(C)COc1cn(C(=O)O)cc1C(=O)NOC(F)F	CC(C)(C)COc1cn(C(=O)O)cc1C(O)=NOC(F)F	2.6	2.6	1
CC(C)(C)N(C(O)=Nc1nc2ccccc2s1)c1ccncn1	CC(C)(C)N(C(=O)Nc1nc2ccccc2s1)c1ccncn1	-5.3	-5.3	>99
CC(C)(C)N(C(=O)N=c1[nH]c2ccccc2s1)c1ccncn1	CC(C)(C)N(C(=O)Nc1nc2ccccc2s1)c1ccncn1	-1.1	-0.9	83